Conformers of CN1CCC[C@H]2SCC[C@@H](S(=O)(=O)c3ccn[nH]3)[C@H]21, calculated (isolated molecules, atoms numbered as in the SMILES, hydrogens last, from a machine-learned potential, ±0.4 kJ/mol)

| conformer | shape | ΔE (kJ/mol) |
| --- | --- | --- |
| 1 | C9-C10-S11-O12 58°; C10-S11-C14-C15 109°; C1 on N2 axial; S7 on C6 axial; C10 on C19 equatorial; C5 on C6 equatorial; S11 on C10 equatorial; N2 on C19 axial; hydrogen bond N18-H···N2 2.07 Å | 0.0 |
| 2 | C9-C10-S11-O12 -53°; C10-S11-C14-C15 -93°; C1 on N2 axial; S7 on C6 axial; C10 on C19 equatorial; C5 on C6 equatorial; S11 on C10 equatorial; N2 on C19 axial | 4.9 |
| 3 | C9-C10-S11-O12 -69°; C10-S11-C14-C15 -126°; hydrogen bond N18-H···N2 1.91 Å | 5.3 |
| 4 | C9-C10-S11-O12 -178°; C10-S11-C14-C15 -72°; C1 on N2 axial; S7 on C6 axial; C10 on C19 equatorial; C5 on C6 equatorial; S11 on C10 equatorial; N2 on C19 axial | 16.6 |